Bond strengths of C[Si](C)(C)c1cc([SiH3])n[nH]1, calculated (gas phase, 298.15 K, ±0.5 kcal/mol):

| bond | radicals formed | bond dissociation enthalpy (kcal/mol) |
| --- | --- | --- |
| C-H | C[Si](C)(C)c1[c]c([SiH3])n[nH]1 + [H] (hydrogen atom) | 119.4 |
| C-Si | C[Si](C)C + [SiH3]c1c[c][nH]n1 | 113.1 |
| N-H | C[Si](C)(C)C1=CC([SiH3])=N[N]1 + [H] (hydrogen atom) | 108.3 |
| C-Si | C[Si](C)(C)c1c[c]n[nH]1 + [SiH3] | 103.7 |
| C-H | [CH2][Si](C)(C)c1cc([SiH3])n[nH]1 + [H] (hydrogen atom) | 101.0 |
| C-Si | [CH3] (methyl radical) + C[Si](C)c1cc([SiH3])n[nH]1 | 91.9 |
| Si-H | C[Si](C)(C)c1cc([SiH2])n[nH]1 + [H] (hydrogen atom) | 90.8 |